**Computed conformers (isolated molecules, atoms numbered as in the SMILES, hydrogens last, ±0.4 kJ/mol)**

**O/N=C/N1CC[C@@H]2NCCCCC[C@@H]21**

| conformer | shape | relative energy (kJ/mol) |
| --- | --- | --- |
| 1 | H15-O1-N2-C3 -179°; N2-C3-N4-C5 9° | 0.00 |
| 2 | H15-O1-N2-C3 -177°; N2-C3-N4-C5 13° | 7.51 |
| 3 | H15-O1-N2-C3 180°; N2-C3-N4-C5 -163° | 12.53 |
| 4 | H15-O1-N2-C3 -180°; N2-C3-N4-C5 8° | 13.60 |
| 5 | H15-O1-N2-C3 177°; N2-C3-N4-C5 -159° | 13.83 |

**O/N=C\N1CC[C@@H]2NCCCCC[C@@H]21**

| conformer | shape | relative energy (kJ/mol) |
| --- | --- | --- |
| 1 | H15-O1-N2-C3 178°; N2-C3-N4-C5 40° | 0.00 |
| 2 | H15-O1-N2-C3 -180°; N2-C3-N4-C5 -174° | 1.80 |
| 3 | H15-O1-N2-C3 180°; N2-C3-N4-C5 -172° | 2.18 |
| 4 | H15-O1-N2-C3 180°; N2-C3-N4-C5 23° | 2.22 |
| 5 | H15-O1-N2-C3 176°; N2-C3-N4-C5 34° | 3.79 |

**O/N=C\N1CCCCC1**

| conformer | shape | relative energy (kJ/mol) |
| --- | --- | --- |
| 1 | H10-O1-N2-C3 -179°; N2-C3-N4-C5 160° | 0.00 |
| 2 | H10-O1-N2-C3 177°; N2-C3-N4-C5 -179° | 0.15 |
| 3 | H10-O1-N2-C3 12°; N2-C3-N4-C5 83° | 11.33 |
| 4 | H10-O1-N2-C3 -16°; N2-C3-N4-C5 156° | 17.54 |

**O/N=C\N1CCCNC1**

| conformer | shape | relative energy (kJ/mol) |
| --- | --- | --- |
| 1 | H10-O1-N2-C3 -179°; N2-C3-N4-C5 145° | 0.00 |
| 2 | H10-O1-N2-C3 -177°; N2-C3-N4-C5 179° | 3.69 |
| 3 | H10-O1-N2-C3 178°; N2-C3-N4-C5 35° | 4.69 |
| 4 | H10-O1-N2-C3 178°; N2-C3-N4-C5 172° | 14.21 |
| 5 | H10-O1-N2-C3 180°; N2-C3-N4-C5 8° | 14.64 |

**O/N=C/N1CCc2[nH]ccc2C1**

| conformer | shape | relative energy (kJ/mol) |
| --- | --- | --- |
| 1 | H13-O1-N2-C3 177°; N2-C3-N4-C5 12° | 0.00 |
| 2 | H13-O1-N2-C3 -178°; N2-C3-N4-C5 -150° | 0.63 |
| 3 | H13-O1-N2-C3 178°; N2-C3-N4-C5 8° | 2.56 |

**O/N=C\N1CCc2[nH]ccc2C1**

| conformer | shape | relative energy (kJ/mol) |
| --- | --- | --- |
| 1 | H13-O1-N2-C3 -179°; N2-C3-N4-C5 -30° | 0.00 |
| 2 | H13-O1-N2-C3 177°; N2-C3-N4-C5 40° | 3.70 |
| 3 | H13-O1-N2-C3 -180°; N2-C3-N4-C5 -168° | 5.49 |
| 4 | H13-O1-N2-C3 14°; N2-C3-N4-C5 80° | 15.65 |